Relaxed molecules: computed positions (Å); atoms in the order of the SMILES, hydrogens last

C=C[C@H](O/C=C\C#CC)c1ccccc1:

atom  x (Å)   y (Å)   z (Å)
C1    2.459   -0.358  -1.451
C2    1.347   -1.057  -1.667
C3    -0.028  -0.618  -1.263
O4    0.087   0.656   -0.640
C5    -1.087  1.253   -0.335
C6    -1.131  2.483   0.194
C7    0.027   3.260   0.472
C8    1.004   3.932   0.708
C9    2.189   4.737   0.985
C10   -0.676  -1.634  -0.347
C11   -1.676  -2.477  -0.821
C12   -2.254  -3.425  0.019
C13   -1.837  -3.526  1.340
C14   -0.840  -2.679  1.819
C15   -0.257  -1.740  0.978
H16   3.418   -0.746  -1.761
H17   2.426   0.606   -0.965
H18   1.387   -2.026  -2.151
H19   -0.648  -0.519  -2.163
H20   -1.989  0.686   -0.527
H21   -2.102  2.897   0.419
H22   2.577   4.525   1.981
H23   2.975   4.524   0.263
H24   1.956   5.799   0.931
H25   -2.008  -2.387  -1.847
H26   -3.031  -4.075  -0.357
H27   -2.290  -4.255  1.997
H28   -0.517  -2.754  2.848
H29   0.517   -1.079  1.343

Angles: C1–C2–C3 125°, C2–C3–O4 108°, C2–C3–C10 111°, O4–C3–C10 112°, C3–O4–C5 115°, O4–C5–C6 122°, C5–C6–C7 124°, C6–C7–C8 179°, C7–C8–C9 180°, C3–C10–C11 121°, C3–C10–C15 120°, C11–C10–C15 120°, C10–C11–C12 120°, C11–C12–C13 120°, C12–C13–C14 120°, C13–C14–C15 120°, C10–C15–C14 120°

CC(=O)Oc1ccc(-c2ccc(Cl)cc2)s1:

atom  x (Å)   y (Å)   z (Å)
C1    0.366   -4.631  -3.020
C2    0.965   -3.682  -2.030
O3    2.042   -3.771  -1.517
O4    0.079   -2.671  -1.783
C5    0.379   -1.664  -0.901
C6    1.429   -1.444  -0.059
C7    1.248   -0.232  0.668
C8    0.089   0.433   0.372
C9    -0.408  1.692   0.929
C10   -0.028  2.089   2.214
C11   -0.477  3.285   2.756
C12   -1.330  4.090   2.012
Cl13  -1.904  5.577   2.687
C14   -1.731  3.717   0.738
C15   -1.264  2.523   0.201
S16   -0.820  -0.430  -0.820
H17   -0.540  -5.066  -2.605
H18   1.085   -5.410  -3.246
H19   0.092   -4.094  -3.925
H20   2.279   -2.094  0.030
H21   1.973   0.144   1.372
H22   0.610   1.448   2.806
H23   -0.184  3.586   3.751
H24   -2.390  4.356   0.171
H25   -1.560  2.245   -0.802

Angles: C1–C2–O3 127°, C1–C2–O4 109°, O3–C2–O4 124°, C2–O4–C5 121°, O4–C5–C6 133°, O4–C5–S16 114°, C6–C5–S16 113°, C5–C6–C7 111°, C6–C7–C8 114°, C7–C8–C9 129°, C7–C8–S16 111°, C9–C8–S16 121°, C8–C9–C10 120°, C8–C9–C15 121°, C10–C9–C15 118°, C9–C10–C11 121°, C10–C11–C12 119°, C11–C12–Cl13 120°, C11–C12–C14 121°, Cl13–C12–C14 120°, C12–C14–C15 119°, C9–C15–C14 121°, C5–S16–C8 91°

C=C[C@H](OC/C=C/S)c1ccc(Cl)cc1:

atom  x (Å)   y (Å)   z (Å)
C1    -0.457  0.975   3.391
C2    0.406   0.573   2.462
C3    0.148   0.600   0.985
O4    -1.135  1.159   0.767
C5    -1.465  1.325   -0.607
C6    -0.550  2.277   -1.309
C7    0.182   1.913   -2.364
S8    1.291   2.901   -3.288
C9    0.263   -0.790  0.393
C10   1.266   -1.098  -0.519
C11   1.371   -2.375  -1.063
C12   0.449   -3.340  -0.688
Cl13  0.565   -4.934  -1.356
C14   -0.569  -3.053  0.216
C15   -0.653  -1.778  0.755
H16   -0.204  0.919   4.440
H17   -1.425  1.366   3.116
H18   1.375   0.178   2.744
H19   0.910   1.228   0.508
H20   -2.485  1.705   -0.597
H21   -1.463  0.359   -1.123
H22   -0.490  3.287   -0.917
H23   0.126   0.898   -2.742
H24   1.135   4.020   -2.571
H25   1.973   -0.333  -0.814
H26   2.150   -2.619  -1.769
H27   -1.276  -3.822  0.490
H28   -1.437  -1.539  1.462

Angles: C1–C2–C3 125°, C2–C3–O4 108°, C2–C3–C9 111°, O4–C3–C9 112°, C3–O4–C5 114°, O4–C5–C6 113°, C5–C6–C7 122°, C6–C7–S8 128°, C3–C9–C10 121°, C3–C9–C15 120°, C10–C9–C15 119°, C9–C10–C11 121°, C10–C11–C12 119°, C11–C12–Cl13 119°, C11–C12–C14 121°, Cl13–C12–C14 119°, C12–C14–C15 119°, C9–C15–C14 121°

C[Si](C)(C)c1ccc(CCO)s1:

atom  x (Å)   y (Å)   z (Å)
C1    2.071   -1.284  -2.372
Si2   0.400   -0.484  -2.161
C3    -0.927  -1.500  -2.988
C4    0.436   1.246   -2.859
C5    -0.010  -0.408  -0.343
C6    -1.086  -0.960  0.310
C7    -1.086  -0.736  1.714
C8    -0.004  -0.012  2.139
C9    0.290   0.481   3.520
C10   -0.249  1.893   3.738
O11   -1.653  1.954   3.592
S12   0.999   0.391   0.802
H13   2.355   -1.334  -3.425
H14   2.842   -0.719  -1.845
H15   2.071   -2.297  -1.971
H16   -0.965  -2.510  -2.579
H17   -1.911  -1.047  -2.864
H18   -0.732  -1.581  -4.059
H19   -0.537  1.728   -2.758
H20   1.169   1.862   -2.337
H21   0.700   1.235   -3.919
H22   -1.856  -1.520  -0.203
H23   -1.845  -1.104  2.391
H24   -0.179  -0.189  4.242
H25   1.365   0.477   3.710
H26   -0.037  2.217   4.756
H27   0.245   2.585   3.049
H28   -1.868  1.615   2.719

Angles: C1–Si2–C3 111°, C1–Si2–C4 110°, C1–Si2–C5 109°, C3–Si2–C4 111°, C3–Si2–C5 107°, C4–Si2–C5 109°, Si2–C5–C6 128°, Si2–C5–S12 123°, C6–C5–S12 109°, C5–C6–C7 114°, C6–C7–C8 113°, C7–C8–C9 128°, C7–C8–S12 110°, C9–C8–S12 122°, C8–C9–C10 112°, C9–C10–O11 112°, C5–S12–C8 94°